## Bonds broken and formed, computed (gas phase, 298.15 K, bond dissociation enthalpies in kJ/mol, ±2 kJ/mol)

COCOC(=O)CBr + N -> NCOC(=O)CBr + CO
Broken: C-O in COCOC(=O)CBr 374.6, N-H in N 448.6
Formed: C-N in NCOC(=O)CBr 381.1, O-H in CO 438.1
ΔH = 823.2 - 819.2 = 4.0 kJ/mol